# Computed reaction energies (isolated molecules, 298.15 K, ±0.6 kcal/mol)

reaction: type; heat of reaction (kcal/mol); ΔG (kcal/mol)
CC(N)C=O + C = CC=O + CCN: exchange of groups with methane; 5.2; 3.3
CC(N)C=O + OO = CC(N)C(=O)O + O: oxidation of the C(=O)-H group with hydrogen peroxide; -88.3; -86.8
CC(N)C=O + NO = CC(N)C=NO + O: oxime formation; -12.5; -10.9
CC(N)C=O + CO = COC(O)C(C)N: addition of methanol to the carbonyl group; -15.4; -1.9
CC(N)C=O + O = CC(N)C(O)O: hydration of the carbonyl group; -10.9; 1.4
CC(N)C=O + [H][H] = CC(N)CO: hydrogenation of the C=O bond; -19.3; -9.8
CC(N)C=O + C#N = CC(N)C(O)C#N: addition of hydrogen cyanide to the carbonyl group; -17.0; -5.1
CC(N)C=O + ClCl = NC(C=O)CCl + Cl: chlorination of a saturated carbon; -27.7; -27.0
CC(S)C=O + CN = CN=CC(C)S + O: imine formation with methylamine; -5.0; -3.7
CC(S)C=O + O = CC(S)C(O)O: hydration of the carbonyl group; -9.6; 2.4
CC(S)C=O + C#N = CC(S)C(O)C#N: addition of hydrogen cyanide to the carbonyl group; -13.5; -2.0
CC(S)C=O + NO = CC(S)C=NO + O: oxime formation; -12.1; -10.6
CC(S)C=O + C = CC=O + CCS: exchange of groups with methane; 4.1; 1.8
CC(S)C=O + OO = CC(S)C(=O)O + O: oxidation of the C(=O)-H group with hydrogen peroxide; -86.7; -85.4
CC(S)C=O + CO = COC(O)C(C)S: addition of methanol to the carbonyl group; -14.3; -1.0
CC(S)C=O + ClCl = O=CC(S)CCl + Cl: chlorination of a saturated carbon; -26.0; -25.6
CC([SiH3])C=O + C#N = CC([SiH3])C(O)C#N: addition of hydrogen cyanide to the carbonyl group; -11.3; -0.2
CC([SiH3])C=O + ClCl = CC([SiH3])(Cl)C=O + Cl: chlorination of a saturated carbon; -28.1; -27.5
CC([SiH3])C=O + OO = CC([SiH3])C(=O)O + O: oxidation of the C(=O)-H group with hydrogen peroxide; -88.2; -86.9
CC([SiH3])C=O + O = CC([SiH3])C(O)O: hydration of the carbonyl group; -5.5; 6.3
CC([SiH3])C=O + C = CC + O=CC[SiH3]: exchange of groups with methane; 2.5; 1.5
CC([SiH3])C=O + CO = COC(O)C(C)[SiH3]: addition of methanol to the carbonyl group; -10.6; 2.5
CC([SiH3])C=O + ClCl = O=CC([SiH3])CCl + Cl: chlorination of a saturated carbon; -27.4; -26.8
CC([SiH3])C=O + CN = CN=CC(C)[SiH3] + O: imine formation with methylamine; -4.2; -2.8
CCC(C=O)CC(=O)O + ClCl = CC(Cl)C(C=O)CC(=O)O + Cl: chlorination of a saturated carbon; -30.3; -29.5
CCC(C=O)CC(=O)O + O = CCC(CC(=O)O)C(O)O: hydration of the carbonyl group; -8.1; 4.1
CCC(C=O)CC(=O)O + CO = CCC(CC(=O)O)C(O)OC: addition of methanol to the carbonyl group; -13.3; 0.4
CCC(C=O)CC(=O)O + OO = CCC(CC(=O)O)C(=O)O + O: oxidation of the C(=O)-H group with hydrogen peroxide; -88.6; -87.1
CCC(C=O)CC(=O)O + C#N = CCC(CC(=O)O)C(O)C#N: addition of hydrogen cyanide to the carbonyl group; -13.4; -1.5
CCC(C=O)CC(=O)O = CCC(C)C=O + O=C=O: loss of carbon dioxide; -6.3; -16.9
CCC(C=O)CC(=O)O + C = CC(=O)O + CCC(C)C=O: exchange of groups with methane; 2.7; 0.2
CCC(C=O)CC(=O)O + [H][H] = CCC(CO)CC(=O)O: hydrogenation of the C=O bond; -16.2; -6.6
CCCC(C#N)C=O + O = CCCC(C#N)C(O)O: hydration of the carbonyl group; -9.9; 1.7
CCCC(C#N)C=O + C#N = CCCC(C#N)C(O)C#N: addition of hydrogen cyanide to the carbonyl group; -13.4; -2.0
CCCC(C#N)C=O + CN = CCCC(C#N)C=NC + O: imine formation with methylamine; -6.6; -5.4
CCCC(C#N)C=O + ClCl = CC(Cl)CC(C#N)C=O + Cl: chlorination of a saturated carbon; -31.9; -31.0
CCCC(C#N)C=O + O = CCCC(C=O)C(N)=O: addition of water to the C≡N bond; -19.9; -8.3
CCCC(C#N)C=O + [H][H] = CCCC(C#N)CO: hydrogenation of the C=O bond; -20.6; -11.8
CCCC(C#N)C=O + ClCl = N#CC(C=O)CCCCl + Cl: chlorination of a saturated carbon; -28.5; -27.6
CCCC(C#N)C=O + CO = CCCC(C#N)C(O)OC: addition of methanol to the carbonyl group; -14.8; -2.0
CCCC(C=O)C1CC1 + C = CC(C=O)C1CC1 + CCC: exchange of groups with methane; 2.0; 0.3
CCCC(C=O)C1CC1 + NO = CCCC(C=NO)C1CC1 + O: oxime formation; -13.1; -11.4
CCCC(C=O)C1CC1 + C#N = CCCC(C(O)C#N)C1CC1: addition of hydrogen cyanide to the carbonyl group; -14.5; -2.7
CCCC(C=O)C1CC1 + [H][H] = CCCC(C=O)CCC: opening of the three-membered ring with hydrogen; -36.5; -29.4
CCCC(C=O)C1CC1 + C = CC1CC1 + CCCCC=O: exchange of groups with methane; 3.5; 1.4
CCCC(C=O)C1CC1 + ClCl = CCC(Cl)C(C=O)C1CC1 + Cl: chlorination of a saturated carbon; -31.0; -30.0
CCCC(C=O)C1CC1 + CN = CCCC(C=NC)C1CC1 + O: imine formation with methylamine; -4.5; -2.7
CCCC(C=O)C1CC1 + CO = CCCC(C1CC1)C(O)OC: addition of methanol to the carbonyl group; -12.0; 0.9
CN(C)C(C=O)CS + OO = CN(C)C(CS)C(=O)O + O: oxidation of the C(=O)-H group with hydrogen peroxide; -87.9; -86.4
CN(C)C(C=O)CS + ClCl = CN(CCl)C(C=O)CS + Cl: chlorination of a saturated carbon; -32.7; -32.0
CN(C)C(C=O)CS + C#N = CN(C)C(CS)C(O)C#N: addition of hydrogen cyanide to the carbonyl group; -14.0; -2.7
CN(C)C(C=O)CS + CN = CN=CC(CS)N(C)C + O: imine formation with methylamine; -5.8; -4.4
CN(C)C(C=O)CS + NO = CN(C)C(C=NO)CS + O: oxime formation; -13.0; -11.8
CN(C)C(C=O)CS + CO = COC(O)C(CS)N(C)C: addition of methanol to the carbonyl group; -14.2; -0.9
CN(C)C(C=O)CS + C = CC=O + CN(C)CCS: exchange of groups with methane; 2.1; -0.3
CN(C)C(C=O)CS + O = CN(C)C(CS)C(O)O: hydration of the carbonyl group; -9.1; 2.8
CN(C)CCC=O + C = C=O + CCCN(C)C: exchange of groups with methane; 11.1; 9.9
CN(C)CCC=O + CO = COC(O)CCN(C)C: addition of methanol to the carbonyl group; -15.8; -2.3
CN(C)CCC=O + OO = CN(C)CCC(=O)O + O: oxidation of the C(=O)-H group with hydrogen peroxide; -90.2; -88.1
CN(C)CCC=O + O = CN(C)CCC(O)O: hydration of the carbonyl group; -11.2; 1.1
CN(C)CCC=O + NO = CN(C)CCC=NO + O: oxime formation; -12.4; -11.3
CN(C)CCC=O + C#N = CN(C)CCC(O)C#N: addition of hydrogen cyanide to the carbonyl group; -18.1; -6.1
CN(C)CCC=O + ClCl = CN(CCl)CCC=O + Cl: chlorination of a saturated carbon; -34.4; -33.8
CN(C)CCC=O + CN = CN=CCCN(C)C + O: imine formation with methylamine; -4.9; -3.5